# Calculated enthalpies of isomers (isolated molecules, 298.15 K)

## C7H7NO (±1.7 kJ/mol)

isomer: enthalpy above the lowest of these (kJ/mol)
- C#C/C=C\[C@H](O)CC#N: 76
- CC#C[C@H](O)/C=C/C#N: 82
- C=C[C@H](C=O)/C=C\C#N: 0
- C#CCCO/C=C/C#N: 108
- C#CC/N=C/C=C/C=O: 137
- C#C/C=C/OCCC#N: 109

## C10H14N4O3S (±1.2 kJ/mol)

- NS(=O)(=O)[C@H]1C[C@]2(/C=N/c3ncon3)CCC[C@H]12: 0
- NS(=O)(=O)[C@H]1C[C@]2(/C=N\c3ncon3)CCC[C@H]12: 9
- NS(=O)(=O)[C@H]1C[C@@]2(/C=N/c3ncon3)CCC[C@H]12: 103
- NS(=O)(=O)[C@H]1C[C@]2(/C=N\c3ncon3)CCC[C@@H]12: 140

## C5H12O4S (±0.8 kJ/mol)

- COC[C@](O)(OC)[S@](C)=O: 0
- COC[C@](O)(OC)[S@@](C)=O: 6

## C16H15NO (±1.2 kJ/mol)

- NC(=O)C/C=C\c1cccc(-c2ccccc2)c1: 2
- NC(=O)C/C=C/c1cccc(-c2ccccc2)c1: 0